Geometry, calculated (gas phase, Å, at the energy minimum)

**C=C[C@H](S/C=C/[S@@](C)=O)C1CC1, C9H14OS2**

Rotational constants (GHz): 1.602, 0.302, 0.273

26
C9H14OS2
C -0.589 2.422 -0.326
C 0.219 1.536 -0.908
C -0.217 0.176 -1.335
S 0.626 -1.126 -0.356
C 0.132 -0.697 1.253
C 0.312 -1.472 2.324
S -0.280 -0.878 3.887
C 1.335 -0.713 4.663
O -0.783 0.498 3.667
C 0.111 -0.107 -2.777
C -0.879 0.303 -3.829
C -0.675 -1.153 -3.512
H -1.626 2.187 -0.127
H -0.234 3.398 -0.031
H 1.261 1.778 -1.087
H -1.292 0.059 -1.178
H -0.325 0.279 1.393
H 0.734 -2.469 2.308
H 1.826 -1.684 4.685
H 1.911 0.007 4.086
H 1.168 -0.353 5.676
H 1.159 -0.012 -3.029
H -1.793 0.769 -3.490
H -0.494 0.680 -4.763
H -1.451 -1.661 -2.958
H -0.157 -1.765 -4.234

**C=C[C@H](S/C=C\[S@@](C)=O)C1CC1, C9H14OS2**

Rotational constants (GHz): 1.404, 0.317, 0.283

26
C9H14OS2
C 1.427 2.262 -1.531
C 0.381 1.438 -1.567
C -0.479 1.141 -0.385
S -0.354 -0.622 0.105
C 1.350 -0.733 0.452
C 1.918 -1.730 1.140
S 0.986 -3.019 1.916
C 1.281 -4.257 0.643
O 1.759 -3.445 3.105
C -1.937 1.396 -0.661
C -2.858 1.663 0.492
C -2.474 2.780 -0.438
H 2.017 2.463 -2.414
H 1.711 2.766 -0.616
H 0.109 0.936 -2.489
H -0.163 1.742 0.470
H 1.966 0.047 0.019
H 2.986 -1.784 1.311
H 0.844 -3.914 -0.293
H 0.800 -5.173 0.976
H 2.355 -4.406 0.548
H -2.343 0.842 -1.498
H -3.864 1.278 0.438
H -2.420 1.657 1.479
H -3.217 3.149 -1.128
H -1.781 3.525 -0.074

**C=C[C@H](S/C=C\[S@@](C)=O)P(C)C, C8H15OPS2**

Rotational constants (GHz): 1.245, 0.276, 0.246

27
C8H15OPS2
C 1.232 2.748 -0.378
C 1.472 1.436 -0.361
C 0.513 0.415 -0.869
S 0.024 -0.732 0.463
C -0.826 0.375 1.510
C -1.635 -0.006 2.504
S -2.063 -1.698 2.806
C -0.820 -1.985 4.074
O -3.376 -1.687 3.490
P 1.289 -0.642 -2.197
C 1.521 0.668 -3.461
C -0.235 -1.420 -2.861
H 0.306 3.143 -0.775
H 1.956 3.456 -0.001
H 2.401 1.053 0.046
H -0.390 0.891 -1.262
H -0.607 1.425 1.353
H -2.120 0.701 3.165
H -0.972 -1.270 4.880
H -0.965 -3.000 4.435
H 0.168 -1.875 3.629
H 1.800 0.190 -4.400
H 0.612 1.252 -3.619
H 2.327 1.336 -3.166
H -0.628 -2.138 -2.144
H 0.020 -1.956 -3.775
H -1.003 -0.679 -3.086

**C=C[C@H](S/C=C\[S@@](C)=O)S(C)(=O)=O, C7H12O3S3**

Rotational constants (GHz): 1.063, 0.290, 0.258

25
C7H12O3S3
C -2.637 -2.083 -0.195
C -2.725 -0.824 -0.618
C -1.591 0.154 -0.703
S -0.019 -0.579 -0.210
C 1.101 0.639 -0.781
C 2.404 0.628 -0.488
S 3.109 -0.558 0.621
C 4.181 -1.335 -0.595
O 3.993 0.180 1.550
S -2.007 1.648 0.239
C -2.003 1.130 1.923
O -0.944 2.591 0.044
O -3.346 2.000 -0.133
H -1.703 -2.530 0.116
H -3.519 -2.706 -0.165
H -3.680 -0.412 -0.919
H -1.511 0.550 -1.719
H 0.682 1.416 -1.406
H 3.078 1.393 -0.854
H 4.842 -0.576 -1.009
H 3.571 -1.794 -1.370
H 4.759 -2.089 -0.066
H -2.728 0.332 2.050
H -1.003 0.816 2.203
H -2.303 2.011 2.487